Electron affinities of radicals, computed (isolated molecules, 298.15 K, from a machine-learned potential, ±0.5 kcal/mol)

radical	anion	electron affinity (kcal/mol)
C1[N]C2CCC3CCC32O1	C1[N-]C2CCC3CCC32O1	28.3
COC(=O)C1CO[C](C(=O)O)C1	COC(=O)C1CO[C-](C(=O)O)C1	31.4
C#CCN(C)C(=O)[CH]NC(C)=O	C#CCN(C)C(=O)[CH-]NC(C)=O	39.0
COC(=O)[C]1CCC(=O)C(SC)C1	COC(=O)[C-]1CCC(=O)C(SC)C1	43.4
COC(=O)C1CCC(=O)[C](SC)C1	COC(=O)C1CCC(=O)[C-](SC)C1	43.7
C#CCN(C)C(=O)CNC([CH2])=O	C#CCN(C)C(=O)CNC([CH2-])=O	44.2
CO[CH]S(=O)(=O)O	CO[CH-]S(=O)(=O)O	45.6
COC(=O)C1C[CH]C(=O)C(SC)C1	COC(=O)C1C[CH-]C(=O)C(SC)C1	46.0
[CH2]C(=O)c1cccc(OCC(C)C)c1	[CH2-]C(=O)c1cccc(OCC(C)C)c1	48.6
COC(=O)[C]1COC(C(=O)O)C1	COC(=O)[C-]1COC(C(=O)O)C1	50.3
C#CCN(C)C(=O)C[N]C(C)=O	C#CCN(C)C(=O)C[N-]C(C)=O	72.8
COC(=O)C1COC(C([O])=O)C1	COC(=O)C1COC(C(=O)[O-])C1	86.4
[C]#CCN(C)C(=O)CNC(C)=O	[C-]#CCN(C)C(=O)CNC(C)=O	87.0
COCS([O])(=O)=O	COCS(=O)(=O)[O-]	107.3